**Bond dissociation enthalpy by substituent, calculated (isolated molecules, 298.15 K, machine-learned potential, ±0.6 kcal/mol)**

{"substituent": "hydroxy", "molecule": "CCc1ccc2cccc(O)c2c1", "product": "CCc1[c]cc2cccc(O)c2c1 + [H]", "bond_dissociation_enthalpy_kcal_per_mol": 112.4}
{"substituent": "cyclopropyl", "molecule": "CCc1ccc2cccc(C3CC3)c2c1", "product": "CCc1[c]cc2cccc(C3CC3)c2c1 + [H]", "bond_dissociation_enthalpy_kcal_per_mol": 112.5}
{"substituent": "acetyl", "molecule": "CCc1ccc2cccc(C(C)=O)c2c1", "product": "CCc1[c]cc2cccc(C(C)=O)c2c1 + [H]", "bond_dissociation_enthalpy_kcal_per_mol": 112.5}
{"substituent": "isopropyl", "molecule": "CCc1ccc2cccc(C(C)C)c2c1", "product": "CCc1[c]cc2cccc(C(C)C)c2c1 + [H]", "bond_dissociation_enthalpy_kcal_per_mol": 112.5}
{"substituent": "methylthio", "molecule": "CCc1ccc2cccc(SC)c2c1", "product": "CCc1[c]cc2cccc(SC)c2c1 + [H]", "bond_dissociation_enthalpy_kcal_per_mol": 112.6}
{"substituent": "aminomethyl", "molecule": "CCc1ccc2cccc(CN)c2c1", "product": "CCc1[c]cc2cccc(CN)c2c1 + [H]", "bond_dissociation_enthalpy_kcal_per_mol": 112.6}
{"substituent": "tert-butyl", "molecule": "CCc1ccc2cccc(C(C)(C)C)c2c1", "product": "CCc1[c]cc2cccc(C(C)(C)C)c2c1 + [H]", "bond_dissociation_enthalpy_kcal_per_mol": 112.7}
{"substituent": "nitro", "molecule": "CCc1ccc2cccc([N+](=O)[O-])c2c1", "product": "CCc1[c]cc2cccc([N+](=O)[O-])c2c1 + [H]", "bond_dissociation_enthalpy_kcal_per_mol": 112.8}